Calculated conformers (isolated molecules, atoms numbered as in the SMILES, hydrogens last, ±0.4 kJ/mol)

N#Cc1ccc([C@H]2NC(=O)[C@H]2N)cc1

conformer	shape	energy above the lowest (kJ/mol)
1	C5-C6-C7-N8 -19°; C9-C11-N12-H20 -79°	0.0
2	C5-C6-C7-N8 -21°; C9-C11-N12-H20 180°	3.7
3	C5-C6-C7-N8 151°; C9-C11-N12-H20 -166°	4.6

N#Cc1ccc([C@H]2NC(=O)[C@@H]2N)cc1

conformer	shape	energy above the lowest (kJ/mol)
1	C5-C6-C7-N8 162°; C9-C11-N12-H20 89°	0.0
2	C5-C6-C7-N8 -27°; C9-C11-N12-H20 29°	2.2
3	C5-C6-C7-N8 -32°; C9-C11-N12-H20 -177°	6.4